# Conformers of CS(=O)(=O)CC(=O)/C=C(/O)CO (computed, isolated molecules, atoms numbered as in the SMILES, hydrogens last, from a machine-learned potential, ±0.004 eV)

| conformer | shape | ΔE (eV) |
| --- | --- | --- |
| 1 | C1-S2-C5-C6 67°; S2-C5-C6-O7 -81°; C5-C6-C8-C9 178°; C8-C9-O10-H19 180°; C8-C9-C11-O12 -175°; hydrogen bond O10-H···O12 1.85 Å | 0.000 |
| 2 | C1-S2-C5-C6 69°; S2-C5-C6-O7 -80°; C5-C6-C8-C9 180°; C8-C9-O10-H19 -180°; C8-C9-C11-O12 -177°; hydrogen bond O10-H···O12 1.85 Å | 0.000 |
| 3 | C1-S2-C5-C6 70°; S2-C5-C6-O7 -79°; C5-C6-C8-C9 -178°; C8-C9-O10-H19 -180°; C8-C9-C11-O12 180°; hydrogen bond O10-H···O12 1.86 Å | 0.000 |
| 4 | C1-S2-C5-C6 -71°; S2-C5-C6-O7 75°; C5-C6-C8-C9 175°; C8-C9-O10-H19 179°; C8-C9-C11-O12 -176°; hydrogen bond O10-H···O12 1.87 Å | 0.001 |